## Electron affinities of radicals (computed, isolated molecules, 298.15 K, ±1.9 kJ/mol)

radical	anion	electron affinity (kJ/mol)
OB(O)C1=C[N]N=C1	OB(O)c1cn[n-]c1	297.8
[O]B(O)c1cn[nH]c1	[O-]B(O)c1cn[nH]c1	313.2
[O]B(O)c1cn[nH]n1	[O-]B(O)c1cn[nH]n1	330.2
OB(O)C1=N[N]N=C1	OB(O)c1cn[n-]n1	341.6
[O]B(O)c1cnncn1	[O-]B(O)c1cnncn1	378.9